## Bond lengths and angles, calculated (isolated molecules, atoms numbered as in the SMILES, hydrogens last)

### CC(C)(C)[C@H]1C[C@H]1N

| bond | length (Å) |
| --- | --- |
| C1-C2 | 1.530 |
| C2-C3 | 1.527 |
| C2-C4 | 1.529 |
| C2-C5 | 1.524 |
| C5-C6 | 1.505 |
| C6-C7 | 1.502 |
| C7-N8 | 1.440 |
| C7-C5 | 1.507 |

| angle | value (degrees) |
| --- | --- |
| C1-C2-C3 | 108.2 |
| C1-C2-C4 | 109.0 |
| C1-C2-C5 | 107.2 |
| C3-C2-C4 | 109.5 |
| C3-C2-C5 | 114.0 |
| C4-C2-C5 | 108.9 |
| C2-C5-C6 | 124.1 |
| C2-C5-C7 | 126.4 |
| C6-C5-C7 | 59.8 |
| C5-C6-C7 | 60.1 |
| C6-C7-N8 | 117.2 |
| C6-C7-C5 | 60.0 |
| N8-C7-C5 | 120.1 |

### CC(C)(C)[C@H]1C[C@H]1OC(F)(F)F

| bond | length (Å) |
| --- | --- |
| C1-C2 | 1.529 |
| C2-C3 | 1.527 |
| C2-C4 | 1.530 |
| C2-C5 | 1.525 |
| C5-C6 | 1.509 |
| C6-C7 | 1.498 |
| C7-O8 | 1.418 |
| O8-C9 | 1.341 |
| C9-F10 | 1.337 |
| C9-F11 | 1.322 |
| C9-F12 | 1.337 |
| C7-C5 | 1.492 |

| angle | value (degrees) |
| --- | --- |
| C1-C2-C3 | 109.6 |
| C1-C2-C4 | 109.4 |
| C1-C2-C5 | 108.4 |
| C3-C2-C4 | 108.2 |
| C3-C2-C5 | 114.1 |
| C4-C2-C5 | 107.0 |
| C2-C5-C6 | 124.0 |
| C2-C5-C7 | 125.6 |
| C6-C5-C7 | 59.9 |
| C5-C6-C7 | 59.5 |
| C6-C7-O8 | 119.5 |
| C6-C7-C5 | 60.6 |
| O8-C7-C5 | 117.4 |
| C7-O8-C9 | 115.1 |

### CC(C)(C)[C@H]1C[C@@H]1OC(F)(F)F

| bond | length (Å) |
| --- | --- |
| C1-C2 | 1.528 |
| C2-C3 | 1.527 |
| C2-C4 | 1.528 |
| C2-C5 | 1.519 |
| C5-C6 | 1.510 |
| C6-C7 | 1.488 |
| C7-O8 | 1.420 |
| O8-C9 | 1.340 |
| C9-F10 | 1.321 |
| C9-F11 | 1.339 |
| C9-F12 | 1.337 |
| C7-C5 | 1.493 |

| angle | value (degrees) |
| --- | --- |
| C1-C2-C3 | 109.0 |
| C1-C2-C4 | 109.8 |
| C1-C2-C5 | 108.2 |
| C3-C2-C4 | 109.1 |
| C3-C2-C5 | 112.8 |
| C4-C2-C5 | 108.0 |
| C2-C5-C6 | 124.0 |
| C2-C5-C7 | 123.0 |
| C6-C5-C7 | 59.4 |
| C5-C6-C7 | 59.7 |
| C6-C7-O8 | 115.0 |
| C6-C7-C5 | 60.9 |
| O8-C7-C5 | 118.8 |
| C7-O8-C9 | 114.7 |

### CC(C)(C)[C@H]1C[C@H]1S

| bond | length (Å) |
| --- | --- |
| C1-C2 | 1.529 |
| C2-C3 | 1.527 |
| C2-C4 | 1.531 |
| C2-C5 | 1.524 |
| C5-C6 | 1.501 |
| C6-C7 | 1.508 |
| C7-S8 | 1.781 |
| C7-C5 | 1.512 |

| angle | value (degrees) |
| --- | --- |
| C1-C2-C3 | 109.8 |
| C1-C2-C4 | 108.9 |
| C1-C2-C5 | 108.9 |
| C3-C2-C4 | 108.0 |
| C3-C2-C5 | 114.3 |
| C4-C2-C5 | 106.8 |
| C2-C5-C6 | 124.6 |
| C2-C5-C7 | 128.2 |
| C6-C5-C7 | 60.1 |
| C5-C6-C7 | 60.3 |
| C6-C7-S8 | 117.3 |
| C6-C7-C5 | 59.6 |
| S8-C7-C5 | 126.0 |

### CC(C)(C)[C@H]1C[C@@H]1S

| bond | length (Å) |
| --- | --- |
| C1-C2 | 1.528 |
| C2-C3 | 1.526 |
| C2-C4 | 1.528 |
| C2-C5 | 1.520 |
| C5-C6 | 1.500 |
| C6-C7 | 1.507 |
| C7-S8 | 1.779 |
| C7-C5 | 1.502 |

| angle | value (degrees) |
| --- | --- |
| C1-C2-C3 | 109.0 |
| C1-C2-C4 | 109.6 |
| C1-C2-C5 | 107.9 |
| C3-C2-C4 | 109.2 |
| C3-C2-C5 | 113.1 |
| C4-C2-C5 | 108.0 |
| C2-C5-C6 | 124.1 |
| C2-C5-C7 | 122.9 |
| C6-C5-C7 | 60.3 |
| C5-C6-C7 | 59.9 |
| C6-C7-S8 | 120.6 |
| C6-C7-C5 | 59.8 |
| S8-C7-C5 | 116.7 |

### CC(C)(C)[C@H]1C[C@H]1S(C)(=O)=O

| bond | length (Å) |
| --- | --- |
| C1-C2 | 1.529 |
| C2-C3 | 1.531 |
| C2-C4 | 1.525 |
| C2-C5 | 1.523 |
| C5-C6 | 1.498 |
| C6-C7 | 1.508 |
| C7-S8 | 1.762 |
| S8-C9 | 1.768 |
| S8=O10 | 1.435 |
| S8=O11 | 1.435 |
| C7-C5 | 1.513 |

| angle | value (degrees) |
| --- | --- |
| C1-C2-C3 | 109.6 |
| C1-C2-C4 | 109.3 |
| C1-C2-C5 | 108.0 |
| C3-C2-C4 | 108.5 |
| C3-C2-C5 | 106.0 |
| C4-C2-C5 | 115.4 |
| C2-C5-C6 | 126.3 |
| C2-C5-C7 | 129.9 |
| C6-C5-C7 | 60.1 |
| C5-C6-C7 | 60.4 |
| C6-C7-S8 | 119.7 |
| C6-C7-C5 | 59.5 |
| S8-C7-C5 | 126.3 |
| C7-S8-C9 | 101.4 |